# Bond strengths (calculated, gas phase, 298.15 K, ±0.02 eV)

## O=C1CC(C2CC2)CN1S

{"bond": "C-C", "radicals_formed": "O=C1C[CH]CN1S + [CH]1CC1", "bond_dissociation_enthalpy_ev": 4.228}
{"bond": "N-S", "radicals_formed": "O=C1CC(C2CC2)C[N]1 + sulfanyl radical ([SH])", "bond_dissociation_enthalpy_ev": 3.086}
{"bond": "C-H", "radicals_formed": "O=C1[CH]C(C2CC2)CN1S + hydrogen atom ([H])", "bond_dissociation_enthalpy_ev": 4.137}
{"bond": "C-H", "radicals_formed": "O=C1C[C](C2CC2)CN1S + hydrogen atom ([H])", "bond_dissociation_enthalpy_ev": 4.194}
{"bond": "C-H", "radicals_formed": "O=C1CC([C]2CC2)CN1S + hydrogen atom ([H])", "bond_dissociation_enthalpy_ev": 4.635}
{"bond": "C-H", "radicals_formed": "O=C1CC(C2[CH]C2)CN1S + hydrogen atom ([H])", "bond_dissociation_enthalpy_ev": 4.730}
{"bond": "C-H", "radicals_formed": "O=C1CC(C2CC2)[CH]N1S + hydrogen atom ([H])", "bond_dissociation_enthalpy_ev": 4.089}
{"bond": "S-H", "radicals_formed": "O=C1CC(C2CC2)CN1[S] + hydrogen atom ([H])", "bond_dissociation_enthalpy_ev": 3.238}

## CS(=O)C1=CC1CC(=O)O

{"bond": "C-S", "radicals_formed": "methyl radical ([CH3]) + O=[S]C1=CC1CC(=O)O", "bond_dissociation_enthalpy_ev": 2.250}
{"bond": "C-S", "radicals_formed": "C[S]=O + O=C(O)CC1[C]=C1", "bond_dissociation_enthalpy_ev": 2.716}
{"bond": "C-C", "radicals_formed": "CS(=O)C1=C[CH]1 + [CH2]C(=O)O", "bond_dissociation_enthalpy_ev": 3.573}
{"bond": "C-C", "radicals_formed": "[CH2]C1C=C1S(C)=O + O=[C]O", "bond_dissociation_enthalpy_ev": 3.915}
{"bond": "C-O", "radicals_formed": "CS(=O)C1=CC1C[C]=O + hydroxyl radical ([OH])", "bond_dissociation_enthalpy_ev": 4.788}
{"bond": "C-H", "radicals_formed": "[CH2]S(=O)C1=CC1CC(=O)O + hydrogen atom ([H])", "bond_dissociation_enthalpy_ev": 4.457}
{"bond": "C-H", "radicals_formed": "CS(=O)C1=[C]C1CC(=O)O + hydrogen atom ([H])", "bond_dissociation_enthalpy_ev": 4.722}
{"bond": "C-H", "radicals_formed": "CS(=O)C1=C[C]1CC(=O)O + hydrogen atom ([H])", "bond_dissociation_enthalpy_ev": 4.333}
{"bond": "C-H", "radicals_formed": "CS(=O)C1=CC1[CH]C(=O)O + hydrogen atom ([H])", "bond_dissociation_enthalpy_ev": 3.998}
{"bond": "O-H", "radicals_formed": "CS(=O)C1=CC1CC([O])=O + hydrogen atom ([H])", "bond_dissociation_enthalpy_ev": 4.800}